Computed proton affinities (isolated molecules, 298.15 K, from a machine-learned potential, ±1.9 kJ/mol)

C=C(C)CC(=N)CN

ion formed,atom,proton affinity (kJ/mol)
C=C(C)CC(=[NH2+])CN,N,982.8
C=C(C)CC(=N)C[NH3+],N,949.3

OCc1ccco1 (furfuryl alcohol)

ion formed,atom,proton affinity (kJ/mol)
[OH2+]Cc1ccco1,O,793.9